# Electron affinities of radicals, computed (gas phase, 298.15 K, machine-learned potential, ±0.02 eV)

| radical | anion | electron affinity (eV) |
| --- | --- | --- |
| [CH2]C(=O)ON1CC(Cl)CC1=O | [CH2-]C(=O)ON1CC(Cl)CC1=O | 2.452 |
| [CH2]C(=O)NC(O)(O)C[Si](C)(C)C | [CH2-]C(=O)NC(O)(O)C[Si](C)(C)C | 2.275 |
| CC(=O)[N]C(O)(O)C[Si](C)(C)C | CC(=O)[N-]C(O)(O)C[Si](C)(C)C | 3.512 |
| CC(=O)NC([O])(O)C[Si](C)(C)C | CC(=O)NC([O-])(O)C[Si](C)(C)C | 3.302 |
| C=C[C](OC=N)C(N)=O | C=C[C-](OC=N)C(N)=O | 1.908 |
| C=CC(OC=N)C([NH])=O | C=CC(OC=N)C([NH-])=O | 3.258 |
| [CH2]C(=O)NCOc1ccccc1P(C)C | [CH2-]C(=O)NCOc1ccccc1P(C)C | 2.027 |
| CC(=O)[N]COc1ccccc1P(C)C | CC(=O)[N-]COc1ccccc1P(C)C | 3.312 |
| [CH2]C(=O)Nc1cc2cccc(Br)c2[nH]1 | [CH2-]C(=O)Nc1cc2cccc(Br)c2[nH]1 | 2.449 |
| CC(=O)[N]c1cc2cccc(Br)c2[nH]1 | CC(=O)[N-]c1cc2cccc(Br)c2[nH]1 | 2.817 |
| CC(=O)NC1=Cc2cccc(Br)c2[N]1 | CC(=O)Nc1cc2cccc(Br)c2[n-]1 | 2.886 |
| [CH2]C(=O)CCOO | [CH2-]C(=O)CCOO | 2.549 |
| CC(=O)[CH]COO | CC(=O)[CH-]COO | 2.478 |
| CC(=O)CCO[O] | CC(=O)CCO[O-] | 1.754 |
| CC(C)COC(=O)[N]Cc1ccccc1 | CC(C)COC(=O)[N-]Cc1ccccc1 | 2.823 |